Computed dissociation curves (isolated molecules, molecules kept rigid in the shapes that they have in contact, zero with the same shapes far apart, machine-learned potential, ±0.4 kJ/mol)

CN1CCCO1 and fluoromethane, CF, N···C:

distance (Å)  energy (kJ/mol)
3.10          -5.8
3.30          -12.4
3.50          -13.9
3.70          -13.1
3.90          -11.4
4.20          -8.8
4.50          -6.6
5.00          -4.1
5.50          -2.6
6.50          -1.3
7.50          -0.7
9.50          -0.3

ClCC1C=C1 and ethylene, C=C, Cl···C:

distance (Å)  energy (kJ/mol)
3.44          -7.0
3.64          -9.9
3.84          -10.5
4.04          -10.1
4.24          -9.2
4.54          -7.4
4.84          -5.8
5.34          -3.6
5.84          -2.2
6.84          -0.8
7.84          -0.3
9.84          -0.1

CC(=S)CC#N and methylamine, CN, C···N:

distance (Å)  energy (kJ/mol)
2.61          -14.0
2.81          -22.4
3.01          -24.5
3.21          -23.3
3.41          -20.7
3.71          -16.1
4.01          -12.0
4.51          -6.9
5.01          -3.8
6.01          -1.0
7.01          -0.3
9.01          0.1

CCC/C=C/F and chlorobenzene, Clc1ccccc1, C···Cl:

distance (Å)  energy (kJ/mol)
3.50          -9.3
3.70          -14.6
3.90          -15.9
4.10          -15.2
4.30          -13.6
4.60          -10.9
4.90          -8.5
5.40          -5.4
5.90          -3.5
6.90          -1.6
7.90          -0.9
9.90          -0.3

acetylene, C#C and nitrogen, N#N, C···N:

distance (Å)  energy (kJ/mol)
3.24          -0.5
3.44          -2.6
3.64          -3.1
3.84          -2.8
4.04          -2.4
4.34          -1.8
4.64          -1.3
5.14          -0.7
5.64          -0.5
6.64          -0.2
7.64          -0.1
9.64          0.0

CC(C)[C@@H](O)S and phenol, Oc1ccccc1, O···H:

distance (Å)  energy (kJ/mol)
1.46          -12.7
1.66          -31.3
1.86          -35.3
2.06          -33.3
2.26          -29.1
2.56          -22.4
2.86          -16.8
3.36          -10.3
3.86          -6.5
4.86          -2.8
5.86          -1.3
7.86          -0.5